Computed electron affinities of radicals (gas phase, 298.15 K, ±2 kJ/mol):

radical: anion | electron affinity (kJ/mol)
- COC(=O)[C]1CSCS1: COC(=O)[C-]1CSCS1 | 180.5